Computed enthalpies of isomers (isolated molecules, 298.15 K, machine-learned potential, ±0.4 kcal/mol)

C8H16O3

isomer: ΔH relative to the lowest isomer listed (kcal/mol)
COCCOCOCC1CC1: 65.7
C=C(C)COCOCCCO: 45.7
CCCOC(=O)OCC(C)C: 0.0
OCCOCOCC1CCC1: 51.3
C=C(C)COCOCCOC: 56.5
CCCOCOCCC(C)=O: 26.9

C13H23NO

C=C[C@H]1CCCC[C@H]2C[C@@H](OC)NC[C@@H]21: 0.0
C=C[C@H]1CCCC[C@H]2C[C@@H](OC)NC[C@H]21: 2.6
C=C[C@H]1CCCC[C@H]2C[C@H](OC)NC[C@@H]21: 0.0
C=C[C@H]1CCCC[C@H]2C[C@H](OC)NC[C@H]21: 3.1